Computed enthalpies of homolysis (isolated molecules, 298.15 K, ±3 kJ/mol)

C=CC(CC(C=C)c1ccc(F)cc1)B(O)O:

bond  radicals formed                                        enthalpy of homolysis (kJ/mol)
C-C   [CH2]C(C=C)B(O)O + C=C[CH]c1ccc(F)cc1                  284.7
C-C   C=C[CH]B(O)O + [CH2]C(C=C)c1ccc(F)cc1                  305.3
C-H   C=C[C](CC(C=C)B(O)O)c1ccc(F)cc1 + hydrogen atom, [H]   333.6
C-H   C=C[C](CC(C=C)c1ccc(F)cc1)B(O)O + hydrogen atom, [H]   340.0
C-C   C=CC(C[CH]c1ccc(F)cc1)B(O)O + vinyl radical, [CH]=C    371.4
C-C   C=C[CH]CC(C=C)B(O)O + Fc1cc[c]cc1                      373.0
C-B   C=C[CH]CC(C=C)c1ccc(F)cc1 + O[B]O                      374.4
C-C   vinyl radical, [CH]=C + C=CC(C[CH]B(O)O)c1ccc(F)cc1    397.7
C-H   C=CC([CH]C(C=C)c1ccc(F)cc1)B(O)O + hydrogen atom, [H]  416.9
C-H   C=[C]C(CC(C=C)c1ccc(F)cc1)B(O)O + hydrogen atom, [H]   448.0
C-H   C=[C]C(CC(C=C)B(O)O)c1ccc(F)cc1 + hydrogen atom, [H]   451.2
C-H   [CH]=CC(CC(C=C)B(O)O)c1ccc(F)cc1 + hydrogen atom, [H]  463.3
C-H   [CH]=CC(CC(C=C)c1ccc(F)cc1)B(O)O + hydrogen atom, [H]  466.3
C-H   C=CC(CC(C=C)c1[c]cc(F)cc1)B(O)O + hydrogen atom, [H]   472.8
C-H   C=CC(CC(C=C)c1c[c]c(F)cc1)B(O)O + hydrogen atom, [H]   480.6
O-H   C=CC(CC(C=C)c1ccc(F)cc1)B([O])O + hydrogen atom, [H]   481.3
C-F   C=CC(CC(C=C)c1cc[c]cc1)B(O)O + fluorine atom, [F]      530.4
B-O   C=CC([B]O)CC(C=C)c1ccc(F)cc1 + hydroxyl radical, [OH]  630.7

C=CC(CC(C=C)c1ccc(OC)cc1)C(N)=O:

bond  radicals formed                                           enthalpy of homolysis (kJ/mol)
C-O   C=CC(CC(C=C)c1ccc([O])cc1)C(N)=O + methyl radical, [CH3]  268.5
C-C   [CH2]C(C=C)C(N)=O + C=C[CH]c1ccc(OC)cc1                   286.5
C-C   C=C[CH]CC(C=C)c1ccc(OC)cc1 + N[C]=O                       307.4
C-C   C=C[CH]C(N)=O + [CH2]C(C=C)c1ccc(OC)cc1                   307.8
C-H   C=C[C](CC(C=C)C(N)=O)c1ccc(OC)cc1 + hydrogen atom, [H]    334.7
C-H   C=C[C](CC(C=C)c1ccc(OC)cc1)C(N)=O + hydrogen atom, [H]    349.0
C-C   C=CC(C[CH]c1ccc(OC)cc1)C(N)=O + vinyl radical, [CH]=C     369.2
C-C   C=C[CH]CC(C=C)C(N)=O + COc1cc[c]cc1                       374.3
C-C   vinyl radical, [CH]=C + C=CC(C[CH]C(N)=O)c1ccc(OC)cc1     397.2
C-H   [CH2]Oc1ccc(C(C=C)CC(C=C)C(N)=O)cc1 + hydrogen atom, [H]  408.0
C-N   C=CC([C]=O)CC(C=C)c1ccc(OC)cc1 + amino radical, [NH2]     416.6
C-H   C=CC([CH]C(C=C)c1ccc(OC)cc1)C(N)=O + hydrogen atom, [H]   419.7
C-O   C=CC(CC(C=C)c1cc[c]cc1)C(N)=O + methoxy radical, C[O]     426.1
C-H   C=[C]C(CC(C=C)C(N)=O)c1ccc(OC)cc1 + hydrogen atom, [H]    451.4
C-H   C=[C]C(CC(C=C)c1ccc(OC)cc1)C(N)=O + hydrogen atom, [H]    453.9
C-H   [CH]=CC(CC(C=C)c1ccc(OC)cc1)C(N)=O + hydrogen atom, [H]   464.7
C-H   [CH]=CC(CC(C=C)C(N)=O)c1ccc(OC)cc1 + hydrogen atom, [H]   466.1
C-H   C=CC(CC(C=C)c1[c]cc(OC)cc1)C(N)=O + hydrogen atom, [H]    469.5
N-H   C=CC(CC(C=C)c1ccc(OC)cc1)C([NH])=O + hydrogen atom, [H]   470.3
C-H   C=CC(CC(C=C)c1c[c]c(OC)cc1)C(N)=O + hydrogen atom, [H]    471.2